Distorted molecules, calculated positions (Å) and forces (kJ/mol/Å, ±0.9). Atoms in the order of the SMILES, hydrogens last

C=C[C@@H](N/C=C/P(C)C)N(C)C

Energy above the relaxed shape: 443.5 kJ/mol

atom  x (Å)   y (Å)   z (Å)   Fx (kJ/mol/Å)  Fy (kJ/mol/Å)  Fz (kJ/mol/Å)
C1    1.744   0.210   -2.383  504.3          -172.5         -256.0
C2    1.310   1.161   -1.618  -693.0         -486.4         -303.8
C3    -0.228  1.026   -1.337  116.1          104.1          -592.7
N4    -0.395  0.657   -0.098  -24.7          -221.9         874.5
C5    -0.156  -0.730  0.392   -64.3          474.2          -22.2
C6    0.135   -1.125  1.619   67.3           116.3          124.7
P7    0.230   -2.846  1.975   -34.6          -117.5         -123.4
C8    -0.839  -2.996  3.477   44.9           295.1          199.8
C9    1.950   -2.909  2.569   -535.2         -151.7         992.2
N10   -0.895  2.287   -1.607  1.4            149.8          -5.9
C11   -0.547  2.919   -2.935  -320.0         155.0          93.7
C12   -2.349  2.204   -1.384  137.6          133.2          -431.0
H13   1.289   -0.604  -2.991  -40.2          95.3           100.5
H14   2.902   0.209   -2.594  -202.1         -11.4          42.2
H15   1.828   1.847   -1.217  354.2          471.0          293.3
H16   -0.745  0.199   -1.960  120.7          77.0           8.4
H17   -0.095  1.415   0.575   -44.7          -136.6         -76.6
H18   -0.420  -1.395  -0.325  -60.5          -199.3         -205.4
H19   0.475   -0.421  2.409   -41.2          -23.4          -54.5
H20   -0.381  -2.122  4.229   -118.0         -207.1         -141.1
H21   -1.958  -2.650  3.305   231.5          -111.8         12.1
H22   -0.685  -3.964  4.005   -50.6          61.7           -49.8
H23   2.718   -2.860  2.005   472.6          68.8           -397.1
H24   2.026   -3.934  3.226   -7.3           182.5          -182.8
H25   2.013   -2.194  3.633   20.3           -120.2         -304.7
H26   -1.109  4.078   -3.064  146.1          -337.2         60.6
H27   -0.986  2.256   -3.705  46.6           48.2           -22.6
H28   0.501   3.084   -3.033  59.4           -13.1          -12.7
H29   -2.535  1.801   -0.487  -78.5          -168.2         293.7
H30   -2.742  3.197   -1.429  -20.1          72.5           18.5
H31   -2.841  1.696   -2.252  12.8           -26.5          68.3

CC(=O)NC1=C[C@@H](CCl)C1

Energy above the relaxed shape: 294.8 kJ/mol

atom  x (Å)   y (Å)   z (Å)   Fx (kJ/mol/Å)  Fy (kJ/mol/Å)  Fz (kJ/mol/Å)
C1    2.511   2.378   1.337   193.1          339.6          -825.4
C2    1.858   1.226   0.646   368.1          -695.7         433.7
O3    2.503   0.094   0.964   -250.3         366.6          -228.0
N4    0.582   1.182   0.212   207.6          -75.0          -4.2
C5    -0.087  0.063   -0.310  169.8          485.6          109.8
C6    0.158   -1.189  -0.422  404.5          -477.0         305.9
C7    -1.168  -1.402  -0.990  -84.3          -412.1         -185.3
C8    -2.126  -2.308  -0.200  256.0          240.7          266.6
Cl9   -3.663  -2.347  -0.800  -333.0         -15.0          -171.0
C10   -1.383  0.051   -0.932  -295.3         232.2          27.2
H11   3.696   2.499   1.040   -297.5         -83.3          79.1
H12   2.395   2.489   2.301   -79.5          -4.4           469.6
H13   2.073   3.325   0.791   68.7           -103.0         128.3
H14   0.297   2.097   0.185   -206.0         199.1          -71.7
H15   1.014   -1.873  0.092   -213.7         168.4          -165.6
H16   -1.025  -1.803  -2.009  -68.3          9.4            6.0
H17   -1.756  -3.305  -0.118  43.0           -49.3          26.8
H18   -2.249  -1.790  0.832   66.1           -118.5         -125.2
H19   -2.199  0.338   -0.174  75.8           -16.9          -143.3
H20   -1.472  0.530   -1.924  -24.7          8.4            66.9